## Reaction energies, computed (gas phase, 298.15 K, machine-learned potential, ±3 kJ/mol)

reaction                                                          heat of reaction (kJ/mol)
CC(C)CC(C)C#N + ClCl -> CC(C)CC(C)(Cl)C#N + Cl                    -105.9
CC(C)CC(C)C#N + ClCl -> CC(C)CC(C#N)CCl + Cl                      -111.6
CC(C)CC(C)C#N + C -> CC(C)C + CC(C)C#N                            11.9
CC(C)CC(C)C#N + C -> CCC + CCC(C)C#N                              17.6
OB(O)C=CC(F)(F)F + C=CC=C -> OB(O)C1CC=CCC1C(F)(F)F               -164.1
OB(O)C=CC(F)(F)F + C -> C=CB(O)O + CC(F)(F)F                      1.9
OB(O)C=CC(F)(F)F + O -> OB(O)C(O)CC(F)(F)F                        -48.7
OB(O)C=CC(F)(F)F + Cl -> OB(O)C(Cl)CC(F)(F)F                      -62.7
C#CCC1C=COC=C1 + ClCl -> C#CC(Cl)C1C=COC=C1 + Cl                  -112.8
C#CCC1C=COC=C1 + BrBr -> C#CCC1C=COC(Br)C1Br                      -107.8
C#CCC1C=COC=C1 + ClCl -> C#CCC1(Cl)C=COC=C1 + Cl                  -137.3
C#CCC1C=COC=C1 + C -> C#CC + CC1C=COC=C1                          10.3
CSc1nc(CN)cs1 + OO -> CS(=O)c1nc(CN)cs1 + O                       -199.2
CSc1nc(CN)cs1 + C -> CN + CSc1nc(C)cs1                            18.2
CSc1nc(CN)cs1 + O[N+](=O)[O-] -> CSc1nc(CN)c([N+](=O)[O-])s1 + O  -102.0
CSc1nc(CN)cs1 + ClCl -> NCc1csc(SCCl)n1 + Cl                      -107.1
O=CC=CC1CC1F + O -> O=CC(O)CC1CC1F                                -29.2
O=CC=CC1CC1F + OO -> O=C(O)C=CC1CC1F + O                          -361.5
O=CC=CC1CC1F + Cl -> O=CCC(Cl)C1CC1F                              -43.9
O=CC=CC1CC1F + ClCl -> O=CC=CC1(Cl)CC1F + Cl                      -105.7
COC(C)CCF + C -> CC + COCCCF                                      24.4
COC(C)CCF + C -> CCF + COC(C)C                                    12.4
COC(C)CCF + ClCl -> COC(CCl)CCF + Cl                              -114.9
COC(C)CCF + ClCl -> COC(C)C(Cl)CF + Cl                            -118.2
CC(C)(C)CSCC#N + ClCl -> CC(C)(CCl)CSCC#N + Cl                    -120.1
CC(C)(C)CSCC#N + OO -> CC(C)(C)CS(=O)CC#N + O                     -211.7
CC(C)(C)CSCC#N + C -> CC(C)(C)C + CSCC#N                          11.8
CC(C)(C)CSCC#N + O -> CC(C)(C)CSCC(N)=O                           -85.0
O=Cc1ncccn1 + O[N+](=O)[O-] -> O=Cc1nccc([N+](=O)[O-])n1 + O      -105.7
O=Cc1ncccn1 + C -> C=O + Cc1ncccn1                                21.5
O=Cc1ncccn1 + OO -> O=C(O)c1ncccn1 + O                            -363.2
O=Cc1ncccn1 + CO -> COC(O)c1ncccn1                                -61.8